Computed electron affinities of radicals (gas phase, 298.15 K, ±0.02 eV):

radical: anion, electron affinity (eV)
[CH2]C(=O)OCC(=N)C=C: C=CC(=N)COC([CH2-])=O, 2.107